Heats of reaction (computed, isolated molecules, 298.15 K, ±0.7 kcal/mol)

reaction	type	ΔH (kcal/mol)	ΔG (kcal/mol)
C[Si](C)(C)C1CC1[N+](=O)[O-] + [H][H] (hydrogen) = C[Si](C)(C)CCC[N+](=O)[O-]	opening of the three-membered ring with hydrogen	-33.3	-25.6
C[Si](C)(C)C1CC1[N+](=O)[O-] + [H][H] (hydrogen) = CC(C[Si](C)(C)C)[N+](=O)[O-]	opening of the three-membered ring with hydrogen	-37.0	-28.7
OB(O)Cc1nc(C(F)F)no1 + C (methane) = Cc1noc(CB(O)O)n1 + FCF	exchange of groups with methane	4.5	2.6
OB(O)Cc1nc(C(F)F)no1 + ClCl (chlorine) = OB(O)Cc1nc(C(F)(F)Cl)no1 + Cl (hydrogen chloride)	chlorination of a saturated carbon	-20.7	-20.0